# Electron affinities of radicals (computed, gas phase, 298.15 K, machine-learned potential, ±2 kJ/mol)

{"radical": "Nc1cnc(C[O])cn1", "anion": "Nc1cnc(C[O-])cn1", "electron_affinity_kj_per_mol": 213.8}
{"radical": "[NH]c1cnc(C(F)(F)F)cn1", "anion": "[NH-]c1cnc(C(F)(F)F)cn1", "electron_affinity_kj_per_mol": 273.3}
{"radical": "[NH]c1cnc(C(=O)O)cn1", "anion": "[NH-]c1cnc(C(=O)O)cn1", "electron_affinity_kj_per_mol": 292.9}
{"radical": "[NH]c1cnc(C=O)cn1", "anion": "[NH-]c1cnc(C=O)cn1", "electron_affinity_kj_per_mol": 296.3}
{"radical": "Nc1cnc(C([O])=O)cn1", "anion": "Nc1cnc(C(=O)[O-])cn1", "electron_affinity_kj_per_mol": 345.3}